Distorted molecules: calculated positions (Å) and forces (eV/Å, ±0.009); atoms in the order of the SMILES, hydrogens last

CC(=O)Cc1ccc(Cl)o1

Energy above the relaxed shape: 5.543 eV

17
positions, forces
C 2.187 0.265 -0.877 -5.865 -4.712 1.752
C 0.930 -0.207 -1.988 1.667 1.053 7.973
O 1.056 -0.014 -3.106 -0.201 0.184 -4.702
C -0.411 -0.821 -1.235 5.631 -2.980 -5.296
C -0.637 -0.454 0.040 -2.431 7.482 -1.532
C -0.799 -0.923 1.181 -2.641 2.617 5.697
C -1.445 0.227 2.029 1.663 -15.001 12.300
C -1.383 1.251 1.444 -1.361 10.974 -8.001
Cl -2.005 2.840 1.854 0.691 -0.979 -0.288
O -1.156 1.031 0.103 1.970 -1.040 -0.478
H 2.941 0.623 -1.391 3.709 1.749 -2.457
H 1.737 0.930 -0.152 0.030 0.302 -0.055
H 2.413 -0.714 -0.312 0.018 1.522 -0.863
H -1.006 -0.599 -2.062 -2.170 -0.084 -0.525
H -0.010 -1.898 -1.244 -1.203 1.065 -0.108
H -0.710 -1.891 1.404 0.406 -3.360 1.337
H -1.552 -0.038 3.426 0.087 1.208 -4.753

N#CCC(=O)CCO

Energy above the relaxed shape: 3.032 eV

15
positions, forces
N 2.947 -1.511 -0.705 19.685 -16.262 8.427
C 2.194 -0.908 -1.013 -20.131 17.856 -9.186
C 1.204 0.078 -1.606 -1.476 -3.917 3.038
C -0.217 -0.043 -0.759 3.009 3.480 -0.840
O -1.215 0.336 -1.330 0.049 -1.179 0.307
C -0.035 -0.063 0.749 -0.929 -5.423 -0.053
C -1.437 -0.042 1.363 2.992 2.432 3.798
O -1.984 1.229 1.151 -0.062 0.308 2.748
H 1.516 1.071 -1.619 0.635 1.532 0.317
H 0.997 -0.267 -2.564 -0.370 -0.345 -1.805
H 0.401 -1.186 0.991 -0.857 2.418 -0.613
H 0.707 0.552 1.230 0.041 0.760 -0.446
H -2.071 -0.786 1.045 -1.187 -1.913 -0.843
H -1.237 -0.149 2.542 -0.896 0.187 -2.505
H -2.179 1.322 0.257 -0.505 0.069 -2.346